**Calculated conformers (isolated molecules, atoms numbered as in the SMILES, hydrogens last, from a machine-learned potential, ±0.4 kJ/mol)**

CC(C)CC(=O)N[C@@H]1CCC[C@@H](C#N)NC1:

conformer: shape | energy above the lowest (kJ/mol)
1: C1-C2-C4-C5 56°; C2-C4-C5-O6 71°; C4-C5-N7-C8 174°; C5-N7-C8-C9 -78° | 0.00
2: C1-C2-C4-C5 -64°; C2-C4-C5-O6 -56°; C4-C5-N7-C8 -176°; C5-N7-C8-C9 67° | 12.95
3: C1-C2-C4-C5 63°; C2-C4-C5-O6 47°; C4-C5-N7-C8 -180°; C5-N7-C8-C9 -156° | 13.64
4: C1-C2-C4-C5 -63°; C2-C4-C5-O6 -51°; C4-C5-N7-C8 176°; C5-N7-C8-C9 -83° | 16.39
5: C1-C2-C4-C5 -56°; C2-C4-C5-O6 110°; C4-C5-N7-C8 -179°; C5-N7-C8-C9 67° | 17.38

CC(C)CC(=O)N[C@@H]1CCC[C@H](C#N)NC1:

1: C1-C2-C4-C5 -174°; C2-C4-C5-O6 50°; C4-C5-N7-C8 -177°; C5-N7-C8-C9 -160° | 0.00
2: C1-C2-C4-C5 -173°; C2-C4-C5-O6 54°; C4-C5-N7-C8 -176°; C5-N7-C8-C9 -157° | 0.02
3: C1-C2-C4-C5 68°; C2-C4-C5-O6 -72°; C4-C5-N7-C8 -176°; C5-N7-C8-C9 -160° | 4.84
4: C1-C2-C4-C5 -174°; C2-C4-C5-O6 53°; C4-C5-N7-C8 -179°; C5-N7-C8-C9 -150° | 6.28
5: C1-C2-C4-C5 -62°; C2-C4-C5-O6 -53°; C4-C5-N7-C8 179°; C5-N7-C8-C9 -82° | 8.45

Nc1ccc(CC(=O)/C=C/Cl)cc1:

1: H14-N1-C2-C3 26°; C4-C5-C6-C7 -66°; C5-C6-C7-O8 111°; C6-C7-C9-C10 -176° | 0.00
2: H14-N1-C2-C3 -157°; C4-C5-C6-C7 -66°; C5-C6-C7-O8 115°; C6-C7-C9-C10 -176° | 0.05
3: H14-N1-C2-C3 27°; C4-C5-C6-C7 132°; C5-C6-C7-O8 105°; C6-C7-C9-C10 4° | 1.50
4: H14-N1-C2-C3 -26°; C4-C5-C6-C7 -76°; C5-C6-C7-O8 0°; C6-C7-C9-C10 -179° | 6.42

O/C(=C/F)Cc1cccs1:

1: H11-O1-C2-C3 -151°; O1-C2-C5-C6 -52°; C2-C5-C6-C7 105° | 0.00
2: H11-O1-C2-C3 148°; O1-C2-C5-C6 57°; C2-C5-C6-C7 81° | 2.66
3: H11-O1-C2-C3 5°; O1-C2-C5-C6 67°; C2-C5-C6-C7 -111° | 6.95

C[S@@](=O)C(=N)Cc1ccc(F)cc1:

1: C1-S2-C4-N5 -112°; S2-C4-C6-C7 -92°; C4-C6-C7-C8 -49°; hydrogen bond N5-H···O3 2.09 Å | 0.00
2: C1-S2-C4-N5 -113°; S2-C4-C6-C7 61°; C4-C6-C7-C8 62°; hydrogen bond N5-H···O3 2.07 Å | 3.12
3: C1-S2-C4-N5 -110°; S2-C4-C6-C7 67°; C4-C6-C7-C8 -125°; hydrogen bond N5-H···O3 2.08 Å | 3.16
4: C1-S2-C4-N5 -111°; S2-C4-C6-C7 69°; C4-C6-C7-C8 64°; hydrogen bond N5-H···O3 2.08 Å | 3.29

c1cncc(CCCC2CCCC2)c1:

1: C4-C5-C6-C7 108°; C5-C6-C7-C8 -64°; C6-C7-C8-C9 177°; C7-C8-C9-C10 -179° | 0.00
2: C4-C5-C6-C7 75°; C5-C6-C7-C8 64°; C6-C7-C8-C9 177°; C7-C8-C9-C10 62° | 0.03
3: C4-C5-C6-C7 -92°; C5-C6-C7-C8 -178°; C6-C7-C8-C9 -60°; C7-C8-C9-C10 -174° | 1.27
4: C4-C5-C6-C7 92°; C5-C6-C7-C8 -176°; C6-C7-C8-C9 -62°; C7-C8-C9-C10 -176° | 1.34
5: C4-C5-C6-C7 103°; C5-C6-C7-C8 -66°; C6-C7-C8-C9 178°; C7-C8-C9-C10 174° | 1.78